Computed reaction energies (gas phase, 298.15 K, from a machine-learned potential, ±3 kJ/mol)

reaction: heat of reaction (kJ/mol)
C#CC1CCC(OC)CC1 + [H][H] → C=CC1CCC(OC)CC1: -168
C#CC1CCC(OC)CC1 + ClCl → C#CC1CCC(OC)C(Cl)C1 + Cl: -129
C#CC1CCC(S(C)(=O)=O)CC1 + ClCl → C#CC1CCC(Cl)(S(C)(=O)=O)CC1 + Cl: -113
C#CC1CCC(S(C)(=O)=O)CC1 + [H][H] → C=CC1CCC(S(C)(=O)=O)CC1: -168